**Reaction enthalpies from bond strengths, calculated (gas phase, 298.15 K, bond dissociation enthalpies in kcal/mol, ±0.5 kcal/mol)**

CC(C)CNCCO + OO (hydrogen peroxide) → CC(C)CO + OCCNO; broken C-N in CC(C)CNCCO 83.0, O-O in OO (hydrogen peroxide) 50.1; formed C-O in CC(C)CO 94.4, N-O in OCCNO 63.0; ΔH 133.1 - 157.4 = -24.3 kcal/mol

CC(C)CNCCl + N (ammonia) → CC(C)CN + NCCl; broken C-N in CC(C)CNCCl 87.4, N-H in N (ammonia) 107.2; formed C-N in CC(C)CN 85.6, N-H in NCCl 103.9; ΔH 194.6 - 189.5 = 5.1 kcal/mol

CC(C)CNCF + [H][H] (hydrogen) → C (methane) + CCCNCF; broken C-C in CC(C)CNCF 88.6, H-H in [H][H] (hydrogen) 104.1; formed C-H in C (methane) 104.7, C-H in CCCNCF 98.9; ΔH 192.7 - 203.6 = -10.9 kcal/mol